Geometry, computed (isolated molecules, Å, at the energy minimum)

23
C6H15NSi
H 0.68 2.64 0.47
C -0.96 -1.46 0.92
H -1.07 2.55 0.25
H -2.34 0.28 -1.43
H 1.74 1.00 -2.48
C -1.37 0.13 -1.89
H -1.72 -1.61 0.16
C 1.01 -0.33 1.87
H 0.54 -0.06 2.81
C -0.01 -0.52 0.77
C -0.11 2.36 -0.23
H 2.51 0.54 -0.96
H -1.31 -0.91 -2.22
H 1.77 -0.69 -1.99
Si 0.03 0.56 -0.74
H -1.33 0.76 -2.78
H 1.73 0.45 1.63
H -0.31 -2.36 2.62
C 1.66 0.33 -1.63
N -1.12 -2.27 2.04
H 1.59 -1.25 2.04
H -1.59 -3.14 1.88
H -0.03 3.02 -1.10

Structure: C/C(=C\N)[Si](C)(C)C